Geometry, calculated (gas phase, Å, at the energy minimum):

22
C7H12N2O
H 1.5603 -0.2224 2.8372
C 0.5340 -1.6923 1.9363
C -0.0898 -2.1572 0.6620
C 0.3321 2.1364 -0.8034
N -0.0565 0.8707 -0.2105
H -0.7238 -2.2385 -1.2859
H -0.3545 2.4501 -1.5994
H -2.1307 1.3074 -0.1337
H 0.4004 -1.0550 -2.9647
H 0.5723 0.7786 -2.8619
H -0.4028 -3.1876 0.7642
H -1.1883 1.7537 1.3040
C -1.3124 1.0016 0.5276
H 1.0658 0.1511 1.2034
H -1.5750 0.0587 0.9961
C 0.3298 -0.1526 -2.3774
O 0.4578 -2.4152 2.9190
H 1.3358 2.0622 -1.2154
C -0.0074 -0.2391 -1.0768
H 0.3274 2.8971 -0.0259
C -0.2950 -1.5836 -0.5367
N 1.2202 -0.5242 1.9418

Structure: C=C(/C=C\C(N)=O)N(C)C

36
C12H20N2OSi
H -1.4722 -0.1855 2.2624
H 1.5018 -0.5360 4.1478
C 0.6762 -1.9600 0.5243
H -0.6809 -2.3701 -1.8366
H 0.5012 -1.5348 -2.8398
H 0.6239 -1.9954 3.6982
C -2.1739 2.1617 -1.3330
H 3.2272 0.0577 1.0202
O 3.2549 -2.0981 -0.4421
C 2.2974 0.6119 1.1432
H -0.9556 0.9445 1.0092
H 2.5119 -1.7178 -2.2991
H -0.2889 3.1233 -1.7118
H -2.6310 -1.1981 -1.2890
H 1.2794 -2.7952 0.8882
C -0.1116 0.9889 -1.7936
C 2.3473 -1.8579 -1.2201
N 1.0506 -1.7330 -0.8698
C -0.7518 -0.2448 -1.6747
H 2.3318 -1.8333 3.2841
C -2.8201 0.9313 -1.2160
C -0.8053 2.1760 -1.6235
C -2.1117 -0.2525 -1.3851
H 2.0453 1.0693 0.1856
Si 0.9318 -0.5087 1.7339
H 0.9473 1.0207 -2.0199
H -3.8516 3.3031 -1.2617
H -3.8765 0.9024 -0.9826
C 1.3893 -1.2907 3.3680
H -0.5239 1.2353 2.6950
H -0.3693 -2.2778 0.5390
N -2.8599 3.3529 -1.1001
C -0.6529 0.4591 1.9379
H -2.4538 4.1622 -1.5384
C 0.0153 -1.5272 -1.8627
H 2.4584 1.4168 1.8627

Structure: C[Si](C)(C)CN(C=O)Cc1ccc(N)cc1

29
C9H17NOS
C -1.6670 -0.4604 -1.1284
C 0.5545 -1.2692 -0.2168
H -2.8278 -1.5791 0.3091
H -0.5167 1.9554 -0.7953
C -2.4232 -1.7107 -0.6961
C 0.2070 1.1409 -0.8815
H 1.8734 2.4851 -0.7223
H -1.1549 -3.1238 -1.7312
H -3.2706 -1.8614 -1.3687
H 0.9759 -1.4468 -1.2091
H 1.3738 -1.0305 0.4624
S -0.1522 -2.8055 0.4208
H -0.4700 -0.3498 1.9672
H 2.2932 0.8034 -0.4533
C -0.9119 0.2287 1.1430
H 0.6845 2.3541 1.4121
C -1.5401 -2.9473 -0.7243
H 3.0919 2.9695 1.4045
H 0.3653 0.9662 -1.9484
H 3.3771 1.2505 1.7025
C 1.5255 1.5544 -0.2516
N 1.4018 1.6737 1.1911
C -0.4414 -0.1137 -0.2673
O -1.7455 1.0803 1.3537
H -1.3256 -0.5903 -2.1606
H 2.4936 2.2055 2.8905
H -2.0879 -3.8359 -0.4142
H -2.3364 0.4007 -1.1127
C 2.6535 2.0561 1.8252

Structure: CNCC[C@@]1(C=O)CCCSC1

19
C6H9F2NO
C 1.2200 0.4949 -0.8362
C 0.1672 -0.6107 -0.5981
H 0.8103 1.2609 -1.4920
H -1.8278 -1.1578 -1.3193
F -0.7702 -0.2266 -2.7213
H 0.5953 -1.2322 1.4173
H 0.5363 -1.5967 -0.8747
O -2.0919 -1.8344 0.9873
C -0.0881 -0.5257 0.9332
C 1.4939 1.0791 0.5621
C -1.0836 -0.3724 -1.4069
H -0.4267 1.4585 1.0728
C -1.4652 -0.8973 1.4195
H 2.1188 0.1051 -1.3079
H 1.7155 2.1432 0.5480
H -1.8650 -0.2659 2.2308
F -1.6725 0.8016 -1.0115
N 0.2996 0.8117 1.3656
H 2.3339 0.5645 1.0312

Structure: O=C[C@@H]1NCC[C@@H]1C(F)F

23
C7H13NO2
C 1.9163 0.8890 -0.4926
C -1.6066 0.0234 -1.4264
H -1.9534 -0.5003 -2.3166
O 0.6596 -1.0721 1.0299
C 2.0479 -0.9448 0.9074
C -2.0239 -0.7198 -0.1623
H 2.4723 -1.9396 0.9897
H 2.2244 1.2311 -1.4766
C -1.4696 -0.0117 1.0686
C 0.0249 0.2043 0.9510
H -1.6406 -1.7407 -0.1994
O 2.4305 -0.4281 -0.3352
N -0.1632 0.2117 -1.5425
H -3.1120 -0.7793 -0.1026
H 0.2852 -0.6931 -1.6339
H 0.3871 0.8251 1.7824
H -1.6785 -0.5742 1.9787
H 2.3464 1.5424 0.2759
H 2.4252 -0.2882 1.7061
H 0.0375 1.9065 -0.3587
H -2.0699 1.0148 -1.4369
H -1.9425 0.9691 1.1710
C 0.4030 0.8744 -0.3768

Structure: C1CN[C@@H]2COCO[C@@H]2C1

32
C12H15F3OSi
C 0.9498 -3.2377 2.0197
H 1.1446 -0.4991 0.0162
H 1.9301 0.3940 3.3891
H 2.9845 -0.7614 2.5755
H -0.7464 -1.7354 4.3873
C 0.3213 -0.5608 0.7264
F 2.1779 0.9029 -3.5179
C -0.8563 -0.0274 0.3613
O 0.4362 2.2559 -3.8504
H -3.2750 0.4473 -0.6443
H -3.8405 1.5235 -2.8022
H 1.1612 -3.7703 2.9484
C -0.4796 1.7312 -2.9415
H -1.7820 -1.7172 2.9641
C -2.8077 1.4133 -2.5053
H 2.2912 -1.1589 4.1457
C 2.0900 -0.6666 3.1930
C -2.4893 0.8091 -1.2937
H 1.8106 -3.3632 1.3613
F 2.1355 2.8003 -2.5121
C -1.8038 1.8777 -3.3390
H -1.7033 -0.1042 1.0372
C -1.1587 0.6483 -0.9101
F 2.3735 2.7228 -4.6477
H -1.1417 -0.2037 3.6110
H 0.8873 1.0323 -1.4368
C -0.9081 -1.2523 3.4224
C -0.1411 1.1270 -1.7449
H 0.0935 -3.7166 1.5436
C 1.7576 2.1648 -3.6225
Si 0.6092 -1.4306 2.3489
H -2.0207 2.3552 -4.2827

Structure: C[Si](C)(C)/C=C/c1cccc(OC(F)(F)F)c1